Isomers of C10H11F, calculated (gas phase, 298.15 K, from a machine-learned potential, ±0.9 kJ/mol)

isomer: ΔH relative to the lowest isomer listed (kJ/mol)
Cc1cccc(/C=C\CF)c1: 7.9
Cc1cccc(/C=C/CF)c1: 0.0